# Electron affinities of radicals (computed, gas phase, 298.15 K, ±2 kJ/mol)

radical,anion,electron affinity (kJ/mol)
COC(=O)[CH]P(C)C,COC(=O)[CH-]P(C)C,193.1
[CH2]C(=O)c1cocc1CC,[CH2-]C(=O)c1cocc1CC,196.4
[S]c1nccc(Br)n1,[S-]c1nccc(Br)n1,300.6
[C]#CC(=CC(=O)OC)C1CC1,[C-]#CC(=CC(=O)OC)C1CC1,347.5